Bond dissociation enthalpies, computed (isolated molecules, 298.15 K, ±2 kJ/mol)

**NC(=O)COCc1ccccc1**

| bond | radicals formed | bond dissociation enthalpy (kJ/mol) |
| --- | --- | --- |
| C-N | amino radical, [NH2] + O=[C]COCc1ccccc1 | 420.7 |
| C-C | N[C]=O + [CH2]OCc1ccccc1 | 356.8 |
| C-O | [CH2]C(N)=O + [O]Cc1ccccc1 | 348.4 |
| C-O | NC(=O)C[O] + benzyl radical, [CH2]c1ccccc1 | 305.1 |
| C-C | [CH2]OCC(N)=O + phenyl radical, [c]1ccccc1 | 417.9 |
| N-H | [NH]C(=O)COCc1ccccc1 + hydrogen atom, [H] | 481.2 |
| C-H | NC(=O)[CH]OCc1ccccc1 + hydrogen atom, [H] | 374.3 |
| C-H | NC(=O)CO[CH]c1ccccc1 + hydrogen atom, [H] | 352.7 |
| C-H | NC(=O)COCc1[c]cccc1 + hydrogen atom, [H] | 473.6 |
| C-H | NC(=O)COCc1c[c]ccc1 + hydrogen atom, [H] | 471.6 |
| C-H | NC(=O)COCc1cc[c]cc1 + hydrogen atom, [H] | 472.7 |

**C=CC(CO)SC=CC(=C)C**

| bond | radicals formed | bond dissociation enthalpy (kJ/mol) |
| --- | --- | --- |
| C-C | vinyl radical, [CH]=C + C=C(C)C=CS[CH]CO | 398.8 |
| C-C | C=C[CH]SC=CC(=C)C + [CH2]O | 293.3 |
| C-O | [CH2]C(C=C)SC=CC(=C)C + hydroxyl radical, [OH] | 397.7 |
| C-S | C=C[CH]CO + C=C(C)C=C[S] | 220.8 |
| C-S | C=CC([S])CO + [CH]=CC(=C)C | 367.0 |
| C-C | [CH]=CSC(C=C)CO + C=[C]C | 478.0 |
| C-C | C=[C]C=CSC(C=C)CO + methyl radical, [CH3] | 380.0 |
| C-H | [CH]=CC(CO)SC=CC(=C)C + hydrogen atom, [H] | 462.9 |
| C-H | C=[C]C(CO)SC=CC(=C)C + hydrogen atom, [H] | 454.6 |
| C-H | C=C[C](CO)SC=CC(=C)C + hydrogen atom, [H] | 353.8 |
| C-H | C=CC([CH]O)SC=CC(=C)C + hydrogen atom, [H] | 394.5 |
| O-H | C=CC(C[O])SC=CC(=C)C + hydrogen atom, [H] | 447.6 |
| C-H | C=CC(CO)S[C]=CC(=C)C + hydrogen atom, [H] | 435.4 |
| C-H | C=CC(CO)SC=[C]C(=C)C + hydrogen atom, [H] | 438.7 |
| C-H | [CH]=C(C)C=CSC(C=C)CO + hydrogen atom, [H] | 472.1 |
| C-H | [CH2]C(=C)C=CSC(C=C)CO + hydrogen atom, [H] | 383.3 |

**COCOC(=O)NCF**

| bond | radicals formed | bond dissociation enthalpy (kJ/mol) |
| --- | --- | --- |
| C-O | methyl radical, [CH3] + [O]COC(=O)NCF | 342.6 |
| C-O | methoxy radical, C[O] + [CH2]OC(=O)NCF | 371.1 |
| C-O | [CH2]OC + [O]C(=O)NCF | 378.6 |
| C-O | COC[O] + O=[C]NCF | 405.9 |
| C-N | COCO[C]=O + [NH]CF | 417.3 |
| C-N | COCOC([NH])=O + [CH2]F | 425.4 |
| C-F | [CH2]NC(=O)OCOC + fluorine atom, [F] | 456.7 |
| C-H | [CH2]OCOC(=O)NCF + hydrogen atom, [H] | 408.6 |
| C-H | CO[CH]OC(=O)NCF + hydrogen atom, [H] | 414.6 |
| N-H | COCOC(=O)[N]CF + hydrogen atom, [H] | 462.8 |
| C-H | COCOC(=O)N[CH]F + hydrogen atom, [H] | 414.6 |

**CCc1cc(CN)cc(SC)c1**

| bond | radicals formed | bond dissociation enthalpy (kJ/mol) |
| --- | --- | --- |
| C-C | methyl radical, [CH3] + [CH2]c1cc(CN)cc(SC)c1 | 325.1 |
| C-C | ethyl radical, [CH2]C + CSc1c[c]cc(CN)c1 | 427.4 |
| C-C | CCc1c[c]cc(SC)c1 + [CH2]N | 398.1 |
| C-N | [CH2]c1cc(CC)cc(SC)c1 + amino radical, [NH2] | 308.2 |
| C-S | CCc1c[c]cc(CN)c1 + C[S] | 362.0 |
| C-S | CCc1cc([S])cc(CN)c1 + methyl radical, [CH3] | 279.8 |
| C-H | [CH2]Cc1cc(CN)cc(SC)c1 + hydrogen atom, [H] | 425.1 |
| C-H | C[CH]c1cc(CN)cc(SC)c1 + hydrogen atom, [H] | 366.4 |
| C-H | CCc1[c]c(CN)cc(SC)c1 + hydrogen atom, [H] | 473.1 |
| C-H | CCc1cc([CH]N)cc(SC)c1 + hydrogen atom, [H] | 336.5 |
| N-H | CCc1cc(C[NH])cc(SC)c1 + hydrogen atom, [H] | 420.7 |
| C-H | CCc1cc(CN)[c]c(SC)c1 + hydrogen atom, [H] | 473.4 |
| C-H | [CH2]Sc1cc(CC)cc(CN)c1 + hydrogen atom, [H] | 393.1 |
| C-H | CCc1[c]c(SC)cc(CN)c1 + hydrogen atom, [H] | 470.6 |

**C#CC(O)CC**

| bond | radicals formed | bond dissociation enthalpy (kJ/mol) |
| --- | --- | --- |
| C-C | [C]#C + CC[CH]O | 501.5 |
| C-O | C#C[CH]CC + hydroxyl radical, [OH] | 346.8 |
| C-C | C#C[CH]O + ethyl radical, [CH2]C | 313.1 |
| C-C | C#CC([CH2])O + methyl radical, [CH3] | 383.2 |
| C-H | [C]#CC(O)CC + hydrogen atom, [H] | 557.1 |
| C-H | C#C[C](O)CC + hydrogen atom, [H] | 346.6 |
| O-H | C#CC([O])CC + hydrogen atom, [H] | 449.1 |
| C-H | C#CC(O)[CH]C + hydrogen atom, [H] | 418.8 |
| C-H | C#CC(O)C[CH2] + hydrogen atom, [H] | 425.0 |

**C#CC1CCOC(C#C)C1C(F)F**

| bond | radicals formed | bond dissociation enthalpy (kJ/mol) |
| --- | --- | --- |
| C-C | [C]#C + C#CC1OCC[CH]C1C(F)F | 511.0 |
| C-C | C#CC1CCO[CH]C1C(F)F + [C]#C | 495.4 |
| C-C | C#CC1[CH]C(C#C)OCC1 + F[CH]F | 396.1 |
| C-F | C#CC1CCOC(C#C)C1[CH]F + fluorine atom, [F] | 501.1 |
| C-H | [C]#CC1CCOC(C#C)C1C(F)F + hydrogen atom, [H] | 558.3 |
| C-H | C#C[C]1CCOC(C#C)C1C(F)F + hydrogen atom, [H] | 362.5 |
| C-H | C#CC1[CH]COC(C#C)C1C(F)F + hydrogen atom, [H] | 423.9 |
| C-H | C#CC1C[CH]OC(C#C)C1C(F)F + hydrogen atom, [H] | 409.1 |
| C-H | C#C[C]1OCCC(C#C)C1C(F)F + hydrogen atom, [H] | 360.9 |
| C-H | [C]#CC1OCCC(C#C)C1C(F)F + hydrogen atom, [H] | 557.4 |
| C-H | C#CC1CCOC(C#C)[C]1C(F)F + hydrogen atom, [H] | 420.3 |
| C-H | C#CC1CCOC(C#C)C1[C](F)F + hydrogen atom, [H] | 422.8 |